Bond lengths and angles (computed, isolated molecules, atoms numbered as in the SMILES, hydrogens last)

O=C(CF)OC(=O)CCF

bond	length (Å)
O1=C2	1.188
C2-C3	1.513
C3-F4	1.375
C2-O5	1.385
O5-C6	1.369
C6=O7	1.198
C6-C8	1.495
C8-C9	1.511
C9-F10	1.385
C3-H11	1.087
C3-H12	1.088
C8-H13	1.090
C8-H14	1.090
C9-H15	1.088
C9-H16	1.087

angle	value (degrees)
O1-C2-C3	123.1
O1-C2-O5	120.8
C3-C2-O5	116.0
C2-C3-F4	111.7
C2-O5-C6	116.9
O5-C6-O7	122.5
O5-C6-C8	111.0
O7-C6-C8	126.5
C6-C8-C9	111.2
C8-C9-F10	108.3

C=CC(=C)OC(C)=O

bond	length (Å)
C1=C2	1.336
C2-C3	1.457
C3=C4	1.335
C3-O5	1.389
O5-C6	1.363
C6-C7	1.499
C6=O8	1.197
C1-H9	1.079
C1-H10	1.080
C2-H11	1.082
C4-H12	1.079
C4-H13	1.076
C7-H14	1.088
C7-H15	1.084
C7-H16	1.088

angle	value (degrees)
C1-C2-C3	124.8
C2-C3-C4	123.4
C2-C3-O5	112.5
C4-C3-O5	124.0
C3-O5-C6	121.4
O5-C6-C7	109.2
O5-C6-O8	124.9
C7-C6-O8	125.9

C[S@](=O)N(C(=O)O)C(F)F

bond	length (Å)
C1-S2	1.789
S2=O3	1.480
S2-N4	1.708
N4-C5	1.420
C5=O6	1.196
C5-O7	1.324
N4-C8	1.420
C8-F9	1.348
C8-F10	1.360
C1-H11	1.088
C1-H12	1.088
C1-H13	1.088
O7-H14	0.985
C8-H15	1.083

angle	value (degrees)
C1-S2-O3	105.4
C1-S2-N4	98.3
O3-S2-N4	105.8
S2-N4-C5	124.3
S2-N4-C8	116.9
C5-N4-C8	118.3
N4-C5-O6	121.6
N4-C5-O7	114.4
O6-C5-O7	124.0
N4-C8-F9	110.3
N4-C8-F10	110.1
F9-C8-F10	105.9

S[C@@H]1CC[C@H](c2ccncc2)CC1

bond	length (Å)
S1-C2	1.829
C2-C3	1.528
C3-C4	1.525
C4-C5	1.532
C5-C6	1.504
C6:C7	1.395
C7:C8	1.388
C8:N9	1.337
N9:C10	1.334
C10:C11	1.390
C5-C12	1.532
C12-C13	1.524
C13-C2	1.527
C11:C6	1.391
S1-H14	1.337
C2-H15	1.089
C3-H16	1.094
C3-H17	1.090
C4-H18	1.092
C4-H19	1.091
C5-H20	1.096
C7-H21	1.082
C8-H22	1.082
C10-H23	1.083
C11-H24	1.082
C12-H25	1.091
C12-H26	1.092
C13-H27	1.095
C13-H28	1.091

angle	value (degrees)
S1-C2-C3	108.0
S1-C2-C13	112.7
C3-C2-C13	110.6
C2-C3-C4	112.4
C3-C4-C5	111.0
C4-C5-C6	111.8
C4-C5-C12	110.2
C6-C5-C12	111.6
C5-C6-C7	121.8
C5-C6-C11	121.4
C7-C6-C11	116.8
C6-C7-C8	119.4
C7-C8-N9	124.0
C8-N9-C10	116.4

CC(=O)[C@H]1CO[C@H]2CCC[C@@H]2C1

bond	length (Å)
C1-C2	1.508
C2=O3	1.212
C2-C4	1.527
C4-C5	1.531
C5-O6	1.418
O6-C7	1.415
C7-C8	1.515
C8-C9	1.551
C9-C10	1.553
C10-C11	1.521
C11-C12	1.517
C12-C4	1.533
C11-C7	1.519
C1-H13	1.090
C1-H14	1.091
C1-H15	1.085
C4-H16	1.097
C5-H17	1.097
C5-H18	1.087
C7-H19	1.103
C8-H20	1.090
C8-H21	1.088
C9-H22	1.088
C9-H23	1.088
C10-H24	1.093
C10-H25	1.088
C11-H26	1.095
C12-H27	1.089
C12-H28	1.094

angle	value (degrees)
C1-C2-O3	121.0
C1-C2-C4	117.7
O3-C2-C4	121.3
C2-C4-C5	112.3
C2-C4-C12	111.6
C5-C4-C12	110.5
C4-C5-O6	112.2
C5-O6-C7	108.9
O6-C7-C8	114.4
O6-C7-C11	112.5
C8-C7-C11	103.5
C7-C8-C9	103.1
C8-C9-C10	106.2
C9-C10-C11	103.5

C=C/C=C(/OC(C)=O)C(=O)SC

bond	length (Å)
C1=C2	1.340
C2-C3	1.448
C3=C4	1.342
C4-O5	1.392
O5-C6	1.373
C6-C7	1.495
C6=O8	1.196
C4-C9	1.483
C9=O10	1.210
C9-S11	1.775
S11-C12	1.797
C1-H13	1.082
C1-H14	1.080
C2-H15	1.079
C3-H16	1.084
C7-H17	1.084
C7-H18	1.089
C7-H19	1.087
C12-H20	1.087
C12-H21	1.085
C12-H22	1.086

angle	value (degrees)
C1-C2-C3	120.9
C2-C3-C4	127.2
C3-C4-O5	118.8
C3-C4-C9	126.5
O5-C4-C9	114.6
C4-O5-C6	115.5
O5-C6-C7	110.0
O5-C6-O8	122.9
C7-C6-O8	127.0
C4-C9-O10	124.2
C4-C9-S11	113.3
O10-C9-S11	122.5
C9-S11-C12	97.3